# Bond dissociation enthalpies (calculated, gas phase, 298.15 K, machine-learned potential, ±2 kJ/mol)

## CN=CCS(C)=O

bond	radicals formed	bond dissociation enthalpy (kJ/mol)
C-S	[CH2]C=NC + C[S]=O	179
C-S	CN=CC[S]=O + [CH3]	230
C-N	[CH3] + CS(=O)CC=[N]	313
C-H	[CH2]N=CCS(C)=O + [H]	368
C-C	[CH]=NC + [CH2]S(C)=O	376
C-H	CN=C[CH]S(C)=O + [H]	377
C-H	CN=[C]CS(C)=O + [H]	403
C-H	[CH2]S(=O)CC=NC + [H]	425

## CC#CCC(=O)OCc1ccc(C#N)cc1

bond	radicals formed	bond dissociation enthalpy (kJ/mol)
C-O	CC#CCC([O])=O + [CH2]c1ccc(C#N)cc1	314
C-C	[CH2]C#CC + N#Cc1ccc(CO[C]=O)cc1	336
C-H	CC#C[CH]C(=O)OCc1ccc(C#N)cc1 + [H]	352
C-H	CC#CCC(=O)O[CH]c1ccc(C#N)cc1 + [H]	356
C-H	[CH2]C#CCC(=O)OCc1ccc(C#N)cc1 + [H]	382
C-O	CC#CC[C]=O + N#Cc1ccc(C[O])cc1	416
C-C	[CH2]OC(=O)CC#CC + N#Cc1cc[c]cc1	428
C-H	CC#CCC(=O)OCc1[c]cc(C#N)cc1 + [H]	475
C-H	CC#CCC(=O)OCc1c[c]c(C#N)cc1 + [H]	479
C-C	[C]#CC + [CH2]C(=O)OCc1ccc(C#N)cc1	495
C-C	[CH3] + [C]#CCC(=O)OCc1ccc(C#N)cc1	529
C-C	CC#CCC(=O)OCc1cc[c]cc1 + [C]#N	559

## NCc1cc(F)nc(C(N)=O)c1

bond	radicals formed	bond dissociation enthalpy (kJ/mol)
C-N	[NH2] + [CH2]c1cc(F)nc(C(N)=O)c1	314
C-H	N[CH]c1cc(F)nc(C(N)=O)c1 + [H]	329
C-C	[CH2]N + NC(=O)c1c[c]cc(F)n1	407
N-H	[NH]Cc1cc(F)nc(C(N)=O)c1 + [H]	419
C-C	NCc1c[c]nc(F)c1 + N[C]=O	424
C-N	NCc1cc(F)nc([C]=O)c1 + [NH2]	441
C-H	NCc1[c]c(F)nc(C(N)=O)c1 + [H]	487
N-H	[NH]C(=O)c1cc(CN)cc(F)n1 + [H]	488
C-H	NCc1[c]c(C(N)=O)nc(F)c1 + [H]	488
C-F	NCc1c[c]nc(C(N)=O)c1 + [F]	531

## CC(C)(C)C1COC(C(C)(C)C)C1

bond	radicals formed	bond dissociation enthalpy (kJ/mol)
C-C	CC(C)(C)C1C[CH]OC1 + C[C](C)C	347
C-C	C[C](C)C + CC(C)(C)C1C[CH]CO1	349
C-C	[CH3] + C[C](C)C1COC(C(C)(C)C)C1	361
C-C	C[C](C)C1CC(C(C)(C)C)CO1 + [CH3]	367
C-H	CC(C)(C)C1[CH]OC(C(C)(C)C)C1 + [H]	387
C-H	CC(C)(C)[C]1CC(C(C)(C)C)CO1 + [H]	388
C-H	CC(C)(C)[C]1COC(C(C)(C)C)C1 + [H]	400
C-H	CC(C)(C)C1[CH]C(C(C)(C)C)OC1 + [H]	406
C-H	[CH2]C(C)(C)C1COC(C(C)(C)C)C1 + [H]	425
C-H	[CH2]C(C)(C)C1CC(C(C)(C)C)CO1 + [H]	425

## CN(C)c1cccc(C(=O)OCO)c1

bond	radicals formed	bond dissociation enthalpy (kJ/mol)
C-N	[CH3] + C[N]c1cccc(C(=O)OCO)c1	297
C-H	[CH2]N(C)c1cccc(C(=O)OCO)c1 + [H]	377
C-O	CN(C)c1cccc(C([O])=O)c1 + [CH2]O	388
C-N	C[N]C + O=C(OCO)c1c[c]ccc1	399
C-H	CN(C)c1cccc(C(=O)O[CH]O)c1 + [H]	409
C-O	CN(C)c1cccc([C]=O)c1 + [O]CO	416
C-O	[CH2]OC(=O)c1cccc(N(C)C)c1 + [OH]	420
O-H	CN(C)c1cccc(C(=O)OC[O])c1 + [H]	450
C-C	CN(C)c1c[c]ccc1 + O=[C]OCO	456
C-H	CN(C)c1[c]ccc(C(=O)OCO)c1 + [H]	466
C-H	CN(C)c1[c]c(C(=O)OCO)ccc1 + [H]	471
C-H	CN(C)c1c[c]cc(C(=O)OCO)c1 + [H]	471
C-H	CN(C)c1cc[c]c(C(=O)OCO)c1 + [H]	481

## C=CCCC(CN)[Si](C)(C)C

bond	radicals formed	bond dissociation enthalpy (kJ/mol)
C-C	[CH2]C=C + [CH2]C(CN)[Si](C)(C)C	298
C-C	C=CCC[CH][Si](C)(C)C + [CH2]N	324
C-N	[CH2]C(CCC=C)[Si](C)(C)C + [NH2]	346
C-C	[CH2]CC=C + C[Si](C)(C)[CH]CN	351
C-H	C=C[CH]CC(CN)[Si](C)(C)C + [H]	356
C-Si	C=CCC[CH]CN + C[Si](C)C	364
C-H	C=CCCC([CH]N)[Si](C)(C)C + [H]	379
C-Si	C=CCCC(CN)[Si](C)C + [CH3]	387
C-H	C=CCC[C](CN)[Si](C)(C)C + [H]	396
C-H	C=CC[CH]C(CN)[Si](C)(C)C + [H]	401
N-H	C=CCCC(C[NH])[Si](C)(C)C + [H]	415
C-C	[CH]=C + [CH2]CC(CN)[Si](C)(C)C	418
C-H	[CH2][Si](C)(C)C(CN)CCC=C + [H]	423
C-H	C=[C]CCC(CN)[Si](C)(C)C + [H]	450
C-H	[CH]=CCCC(CN)[Si](C)(C)C + [H]	466

## C=COC(C=C)c1ccco1

bond	radicals formed	bond dissociation enthalpy (kJ/mol)
C-O	C=C[O] + C=C[CH]c1ccco1	164
C-H	C=CO[C](C=C)c1ccco1 + [H]	312
C-C	C=CO[CH]c1ccco1 + [CH]=C	355
C-C	C=C[CH]OC=C + [c]1ccco1	390
C-O	[CH]=C + C=CC([O])c1ccco1	423
C-H	C=[C]OC(C=C)c1ccco1 + [H]	457
C-H	C=[C]C(OC=C)c1ccco1 + [H]	462
C-H	[CH]=CC(OC=C)c1ccco1 + [H]	468
C-H	[CH]=COC(C=C)c1ccco1 + [H]	476
C-H	C=COC(C=C)c1cc[c]o1 + [H]	501
C-H	C=COC(C=C)c1c[c]co1 + [H]	501
C-H	C=COC(C=C)c1[c]cco1 + [H]	504

## CC(C)c1cc2cccc(F)c2[nH]1

bond	radicals formed	bond dissociation enthalpy (kJ/mol)
C-C	[CH3] + C[CH]c1cc2cccc(F)c2[nH]1	311
C-H	C[C](C)c1cc2cccc(F)c2[nH]1 + [H]	350
N-H	CC(C)C1=Cc2cccc(F)c2[N]1 + [H]	386
C-H	[CH2]C(C)c1cc2cccc(F)c2[nH]1 + [H]	425
C-C	C[CH]C + Fc1cccc2c[c][nH]c12	457
C-H	CC(C)c1cc2c[c]cc(F)c2[nH]1 + [H]	474
C-H	CC(C)c1cc2[c]ccc(F)c2[nH]1 + [H]	476
C-H	CC(C)c1cc2cc[c]c(F)c2[nH]1 + [H]	483
C-H	CC(C)c1[c]c2cccc(F)c2[nH]1 + [H]	502
C-F	CC(C)c1cc2ccc[c]c2[nH]1 + [F]	527